Computed isomers (gas phase, 298.15 K)

C14H11F3 (±0.012 eV)

isomer: enthalpy above the lowest of these (eV)
C#C/C=C(/c1ccc(C(F)(F)F)cc1)C1CC1: 0.000
C#C/C=C(\c1ccc(C(F)(F)F)cc1)C1CC1: 0.032

C10H16N6OS (±0.012 eV)

C[C@@H]1C[C@H](C(N)=O)[C@@H](/N=N/c2ncsn2)C[C@@H]1N: 0.000
C[C@@H]1C[C@@H](C(N)=O)[C@H](/N=N/c2ncsn2)C[C@@H]1N: 0.045

C11H15NO2 (±0.01 eV)

CN(C)/C=C/OCOc1ccccc1: 0.000
CN(C)/C=C\OCOc1ccccc1: 0.036

C3H10ClOPSi (±0.014 eV)

CP(C)CO[SiH2]Cl: 0.000
CP(C)[SiH2]OCCl: 1.338

C11H15N5O6S2 (±0.015 eV)

COc1oncc1/C(=N\c1n[nH]c([C@@H](O)CCO)c1S)S(N)(=O)=O: 0.000
COc1oncc1/C(=N/c1n[nH]c([C@@H](O)CCO)c1S)S(N)(=O)=O: 0.019

C7H14N2O3 (±0.02 eV)

CC(C)CNC(=O)OCC(N)=O: 0.000
CC(=O)CNC(=O)OCN(C)C: 1.093
N[C@@H](C(=O)NCCCO)[C@@H]1CO1: 2.151